Vibrations, computed (isolated molecules, harmonic)

CN(C)[C@@H]1C=C(c2ccc(Cl)cc2)C1, C12H14ClN

Vibrational wavenumbers, cm⁻¹: 39, 40, 65, 102, 126, 213, 224, 240, 258, 280, 294, 350, 387, 412, 431, 438, 483, 505, 529, 567, 640, 715, 743, 771, 839, 844, 862, 920, 940, 965, 981, 982, 1012, 1034, 1058, 1067, 1102, 1118, 1122, 1123, 1132, 1191, 1194, 1209, 1216, 1256, 1277, 1301, 1316, 1319, 1342, 1366, 1434, 1440, 1466, 1474, 1492, 1501, 1506, 1517, 1527, 1611, 1639, 1669, 2913, 2934, 2940, 3051, 3079, 3082, 3110, 3126, 3130, 3186, 3187, 3197, 3213, 3214
Zero-point energy: 145.2 kcal/mol
Entropy at 298.15 K (vibrations below 60 cm^-1 counted as 60): 480.8 J/(mol K)
Rotational constants (GHz): 2.546, 0.207, 0.195

CN(C)[C@@H]1C=C(c2ccc(N)cc2)C1, C12H16N2

Vibrational wavenumbers, cm⁻¹: 42, 45, 70, 115, 132, 217, 243, 252, 260, 283, 292, 353, 360, 407, 413, 444, 456, 493, 521, 536, 615, 644, 651, 728, 765, 828, 835, 844, 854, 920, 941, 955, 972, 982, 1012, 1031, 1058, 1067, 1088, 1108, 1121, 1131, 1144, 1191, 1196, 1208, 1216, 1256, 1279, 1306, 1310, 1318, 1345, 1358, 1367, 1439, 1465, 1468, 1474, 1492, 1501, 1506, 1517, 1553, 1624, 1653, 1666, 1674, 2906, 2930, 2937, 3047, 3077, 3079, 3106, 3124, 3128, 3168, 3169, 3185, 3187, 3192, 3569, 3672
Zero-point energy: 161.7 kcal/mol
Entropy at 298.15 K (vibrations below 60 cm^-1 counted as 60): 479.1 J/(mol K)
Rotational constants (GHz): 2.561, 0.267, 0.247

COC(=O)C1=C[C@@H](C2CCC2)C1, C10H14O2

Vibrational wavenumbers, cm⁻¹: 47, 52, 54, 123, 136, 151, 163, 172, 272, 316, 326, 393, 430, 452, 539, 618, 728, 781, 786, 807, 878, 893, 912, 935, 937, 952, 958, 980, 1001, 1017, 1069, 1094, 1114, 1161, 1185, 1192, 1202, 1208, 1221, 1225, 1238, 1258, 1263, 1269, 1272, 1291, 1306, 1365, 1405, 1479, 1481, 1483, 1490, 1496, 1509, 1517, 1648, 1778, 3031, 3043, 3050, 3056, 3064, 3065, 3069, 3112, 3116, 3121, 3132, 3145, 3179, 3207
Zero-point energy: 139.3 kcal/mol
Entropy at 298.15 K (vibrations below 60 cm^-1 counted as 60): 460.1 J/(mol K)
Rotational constants (GHz): 2.961, 0.374, 0.347